Dissociation curves, computed (gas phase, molecules kept rigid in the shapes that they have in contact, zero with the same shapes far apart, ±0.1 kcal/mol):

CC#C[C@@H]1CS1 and O=c1cc[nH]c(=O)[nH]1, S···C:

{"distance_angstrom": 3.27, "energy_kcal_per_mol": -6.6}
{"distance_angstrom": 3.47, "energy_kcal_per_mol": -9.0}
{"distance_angstrom": 3.67, "energy_kcal_per_mol": -9.6}
{"distance_angstrom": 3.87, "energy_kcal_per_mol": -9.2}
{"distance_angstrom": 4.07, "energy_kcal_per_mol": -8.3}
{"distance_angstrom": 4.37, "energy_kcal_per_mol": -6.8}
{"distance_angstrom": 4.67, "energy_kcal_per_mol": -5.4}
{"distance_angstrom": 5.17, "energy_kcal_per_mol": -3.6}
{"distance_angstrom": 5.67, "energy_kcal_per_mol": -2.4}
{"distance_angstrom": 6.67, "energy_kcal_per_mol": -1.1}
{"distance_angstrom": 7.67, "energy_kcal_per_mol": -0.6}
{"distance_angstrom": 9.67, "energy_kcal_per_mol": -0.2}

CC/C(C)=N/C and c1ccoc1, C···C:

{"distance_angstrom": 2.89, "energy_kcal_per_mol": -1.9}
{"distance_angstrom": 3.09, "energy_kcal_per_mol": -3.9}
{"distance_angstrom": 3.29, "energy_kcal_per_mol": -4.4}
{"distance_angstrom": 3.49, "energy_kcal_per_mol": -4.1}
{"distance_angstrom": 3.69, "energy_kcal_per_mol": -3.6}
{"distance_angstrom": 3.99, "energy_kcal_per_mol": -2.8}
{"distance_angstrom": 4.29, "energy_kcal_per_mol": -2.0}
{"distance_angstrom": 4.79, "energy_kcal_per_mol": -1.2}
{"distance_angstrom": 5.29, "energy_kcal_per_mol": -0.7}
{"distance_angstrom": 6.29, "energy_kcal_per_mol": -0.3}
{"distance_angstrom": 7.29, "energy_kcal_per_mol": -0.2}
{"distance_angstrom": 9.29, "energy_kcal_per_mol": 0.0}

[SiH3]C[SiH3] and OC=O, Si···O:

{"distance_angstrom": 2.94, "energy_kcal_per_mol": -2.2}
{"distance_angstrom": 3.14, "energy_kcal_per_mol": -3.7}
{"distance_angstrom": 3.34, "energy_kcal_per_mol": -4.1}
{"distance_angstrom": 3.54, "energy_kcal_per_mol": -3.8}
{"distance_angstrom": 3.74, "energy_kcal_per_mol": -3.4}
{"distance_angstrom": 4.04, "energy_kcal_per_mol": -2.6}
{"distance_angstrom": 4.34, "energy_kcal_per_mol": -1.9}
{"distance_angstrom": 4.84, "energy_kcal_per_mol": -1.2}
{"distance_angstrom": 5.34, "energy_kcal_per_mol": -0.7}
{"distance_angstrom": 6.34, "energy_kcal_per_mol": -0.3}
{"distance_angstrom": 7.34, "energy_kcal_per_mol": -0.1}
{"distance_angstrom": 9.34, "energy_kcal_per_mol": 0.0}

CC(C)(C)CP and Br, P···Br:

{"distance_angstrom": 3.48, "energy_kcal_per_mol": -2.5}
{"distance_angstrom": 3.68, "energy_kcal_per_mol": -4.3}
{"distance_angstrom": 3.88, "energy_kcal_per_mol": -4.7}
{"distance_angstrom": 4.08, "energy_kcal_per_mol": -4.4}
{"distance_angstrom": 4.28, "energy_kcal_per_mol": -3.9}
{"distance_angstrom": 4.58, "energy_kcal_per_mol": -3.1}
{"distance_angstrom": 4.88, "energy_kcal_per_mol": -2.3}
{"distance_angstrom": 5.38, "energy_kcal_per_mol": -1.4}
{"distance_angstrom": 5.88, "energy_kcal_per_mol": -0.9}
{"distance_angstrom": 6.88, "energy_kcal_per_mol": -0.4}
{"distance_angstrom": 7.88, "energy_kcal_per_mol": -0.2}
{"distance_angstrom": 9.88, "energy_kcal_per_mol": -0.1}

ClC[SiH2]C1CC1 and CC#N, Cl···C:

{"distance_angstrom": 3.13, "energy_kcal_per_mol": -3.4}
{"distance_angstrom": 3.33, "energy_kcal_per_mol": -5.0}
{"distance_angstrom": 3.53, "energy_kcal_per_mol": -5.3}
{"distance_angstrom": 3.73, "energy_kcal_per_mol": -5.1}
{"distance_angstrom": 3.93, "energy_kcal_per_mol": -4.6}
{"distance_angstrom": 4.23, "energy_kcal_per_mol": -3.8}
{"distance_angstrom": 4.53, "energy_kcal_per_mol": -3.1}
{"distance_angstrom": 5.03, "energy_kcal_per_mol": -2.1}
{"distance_angstrom": 5.53, "energy_kcal_per_mol": -1.4}
{"distance_angstrom": 6.53, "energy_kcal_per_mol": -0.7}
{"distance_angstrom": 7.53, "energy_kcal_per_mol": -0.4}
{"distance_angstrom": 9.53, "energy_kcal_per_mol": -0.1}

C[O-] and CC(C)=O, O···H:

{"distance_angstrom": 1.60, "energy_kcal_per_mol": -16.6}
{"distance_angstrom": 1.80, "energy_kcal_per_mol": -20.2}
{"distance_angstrom": 2.00, "energy_kcal_per_mol": -21.1}
{"distance_angstrom": 2.20, "energy_kcal_per_mol": -20.5}
{"distance_angstrom": 2.40, "energy_kcal_per_mol": -19.3}
{"distance_angstrom": 2.70, "energy_kcal_per_mol": -16.9}
{"distance_angstrom": 3.00, "energy_kcal_per_mol": -14.4}
{"distance_angstrom": 3.50, "energy_kcal_per_mol": -10.9}
{"distance_angstrom": 4.00, "energy_kcal_per_mol": -8.2}
{"distance_angstrom": 5.00, "energy_kcal_per_mol": -5.0}
{"distance_angstrom": 6.00, "energy_kcal_per_mol": -3.3}
{"distance_angstrom": 8.00, "energy_kcal_per_mol": -1.7}